# Calculated bonds broken and formed (gas phase, 298.15 K, bond dissociation enthalpies in kcal/mol, ±0.5 kcal/mol)

C#CCC#CCCC + hydrogen sulfide, S -> methanethiol, CS + C#CCC#CCC
Broken: C-C in C#CCC#CCCC 90.8, S-H in hydrogen sulfide, S 90.9
Formed: C-S in methanethiol, CS 74.4, C-H in C#CCC#CCC 102.3
ΔH = 181.7 - 176.7 = 5.0 kcal/mol

CC(N=[N+]=[N-])C1CO1 + methane, C -> CC(C)N=[N+]=[N-] + ethylene oxide, C1CO1
Broken: C-C in CC(N=[N+]=[N-])C1CO1 87.0, C-H in methane, C 104.7
Formed: C-C in CC(C)N=[N+]=[N-] 81.6, C-H in ethylene oxide, C1CO1 103.9
ΔH = 191.7 - 185.5 = 6.2 kcal/mol

C#Cc1cc2ccccc2[nH]1 + chloromethane, CCl -> methane, C + C#Cc1cc2cccc(Cl)c2[nH]1
Broken: H-C in C#Cc1cc2ccccc2[nH]1 113.7, C-Cl in chloromethane, CCl 83.6
Formed: H-C in methane, C 104.7, C-Cl in C#Cc1cc2cccc(Cl)c2[nH]1 98.7
ΔH = 197.3 - 203.4 = -6.1 kcal/mol